# Electron affinities of radicals (calculated, gas phase, 298.15 K, machine-learned potential, ±0.5 kcal/mol)

| radical | anion | electron affinity (kcal/mol) |
| --- | --- | --- |
| N[C](C(=O)O)C1CC1 | N[C-](C(=O)O)C1CC1 | 24.3 |
| CC(=O)c1oc(S)cc1C[NH] | CC(=O)c1oc(S)cc1C[NH-] | 32.6 |
| CSCOC(=O)[C](O)CO | CSCOC(=O)[C-](O)CO | 41.5 |
| C=C[C](C1CO1)S(C)=O | C=C[C-](C1CO1)S(C)=O | 41.8 |
| [CH2]S(=O)C(C=C)C1CO1 | C=CC(C1CO1)S([CH2-])=O | 46.1 |
| [CH2]C(=O)c1cccc(NCN(C)C)c1 | [CH2-]C(=O)c1cccc(NCN(C)C)c1 | 46.5 |
| CC(=O)c1cccc([N]CN(C)C)c1 | CC(=O)c1cccc([N-]CN(C)C)c1 | 48.5 |
| [CH2]C(=O)c1ncc(F)cn1 | [CH2-]C(=O)c1ncc(F)cn1 | 48.6 |
| [CH2]C(=O)c1oc(S)cc1CN | [CH2-]C(=O)c1oc(S)cc1CN | 55.3 |
| [CH2]S(=O)(=O)c1nccc(-c2ccccc2)n1 | [CH2-]S(=O)(=O)c1nccc(-c2ccccc2)n1 | 56.7 |
| CSCOC(=O)C(O)C[O] | CSCOC(=O)C(O)C[O-] | 64.4 |
| [O]Cc1ccc(C(=O)O)nc1 | O=C(O)c1ccc(C[O-])cn1 | 64.6 |
| CC(=O)c1oc([S])cc1CN | CC(=O)c1oc([S-])cc1CN | 65.9 |
| [C]#CCCCCCN(C)C | [C-]#CCCCCCN(C)C | 69.5 |
| CSCOC(=O)C([O])CO | CSCOC(=O)C([O-])CO | 71.9 |
| [O]C(=O)c1ccc(CO)cn1 | O=C([O-])c1ccc(CO)cn1 | 84.1 |
| O=C(O)[C](C(=O)O)c1ccc(C(F)(F)F)cc1 | O=C(O)[C-](C(=O)O)c1ccc(C(F)(F)F)cc1 | 84.6 |
| [O]C(=O)C(C(=O)O)c1ccc(C(F)(F)F)cc1 | O=C([O-])C(C(=O)O)c1ccc(C(F)(F)F)cc1 | 112.2 |